## Calculated enthalpies of homolysis (isolated molecules, 298.15 K, from a machine-learned potential, ±0.5 kcal/mol)

### N#Cc1ccc(CC(=O)S)cc1

bond: radicals formed, enthalpy of homolysis (kcal/mol)
C-C: [C]#N + O=C(S)Cc1cc[c]cc1, 133.7
C-C: N#Cc1cc[c]cc1 + [CH2]C(=O)S, 97.6
C-C: [CH2]c1ccc(C#N)cc1 + O=[C]S, 67.4
C-S: N#Cc1ccc(C[C]=O)cc1 + sulfanyl radical ([SH]), 74.5
C-H: N#Cc1[c]cc(CC(=O)S)cc1 + hydrogen atom ([H]), 114.6
C-H: N#Cc1c[c]c(CC(=O)S)cc1 + hydrogen atom ([H]), 113.6
C-H: N#Cc1ccc([CH]C(=O)S)cc1 + hydrogen atom ([H]), 83.8
S-H: N#Cc1ccc(CC(=O)[S])cc1 + hydrogen atom ([H]), 88.9

### N#Cc1ccc(CC(N)=O)cc1

C-C: [C]#N + NC(=O)Cc1cc[c]cc1, 132.9
C-C: N#Cc1cc[c]cc1 + [CH2]C(N)=O, 99.3
C-C: [CH2]c1ccc(C#N)cc1 + N[C]=O, 73.6
C-N: N#Cc1ccc(C[C]=O)cc1 + amino radical ([NH2]), 98.9
C-H: N#Cc1[c]cc(CC(N)=O)cc1 + hydrogen atom ([H]), 114.1
C-H: N#Cc1c[c]c(CC(N)=O)cc1 + hydrogen atom ([H]), 113.1
C-H: N#Cc1ccc([CH]C(N)=O)cc1 + hydrogen atom ([H]), 84.8
N-H: N#Cc1ccc(CC([NH])=O)cc1 + hydrogen atom ([H]), 112.1

### N#Cc1ccc(CC=O)cc1

C-C: [C]#N + O=CCc1cc[c]cc1, 133.5
C-C: N#Cc1cc[c]cc1 + [CH2]C=O, 95.3
C-C: [CH2]c1ccc(C#N)cc1 + formyl radical ([CH]=O), 69.4
C-H: N#Cc1[c]cc(CC=O)cc1 + hydrogen atom ([H]), 114.6
C-H: N#Cc1c[c]c(CC=O)cc1 + hydrogen atom ([H]), 113.4
C-H: N#Cc1ccc([CH]C=O)cc1 + hydrogen atom ([H]), 82.6
C-H: N#Cc1ccc(C[C]=O)cc1 + hydrogen atom ([H]), 89.2

### NC(=O)CC(=O)C(N)=O

C-N: amino radical ([NH2]) + NC(=O)C(=O)C[C]=O, 101.2
C-C: N[C]=O + [CH2]C(=O)C(N)=O, 80.4
C-C: [CH2]C(N)=O + NC(=O)[C]=O, 86.2
C-C: NC(=O)C[C]=O + N[C]=O, 80.9
C-N: NC(=O)CC(=O)[C]=O + amino radical ([NH2]), 101.0
N-H: [NH]C(=O)CC(=O)C(N)=O + hydrogen atom ([H]), 114.1
C-H: NC(=O)[CH]C(=O)C(N)=O + hydrogen atom ([H]), 91.2
N-H: [NH]C(=O)C(=O)CC(N)=O + hydrogen atom ([H]), 118.4